Calculated enthalpies of isomers (isolated molecules, 298.15 K, from a machine-learned potential, ±0.2 kcal/mol)

C10H11NS

{"isomer": "C=C[C@H](C#CC)S/C=C/CC#N", "delta_h_relative_to_the_lowest_isomer_listed_kcal_per_mol": 0.0}
{"isomer": "C=C[C@H](C#CC)S/C=C\\CC#N", "delta_h_relative_to_the_lowest_isomer_listed_kcal_per_mol": 0.4}

C8H11Cl

{"isomer": "CC#C[C@H]1CC[C@H](Cl)C1", "delta_h_relative_to_the_lowest_isomer_listed_kcal_per_mol": 0.0}
{"isomer": "CC#C[C@H]1CC[C@@H](Cl)C1", "delta_h_relative_to_the_lowest_isomer_listed_kcal_per_mol": 1.2}

C13H14O3

{"isomer": "C=C(C)CC(=O)/C=C(\\O)Oc1ccccc1", "delta_h_relative_to_the_lowest_isomer_listed_kcal_per_mol": 0.0}
{"isomer": "C=C(C)CC(=O)/C=C(/O)Oc1ccccc1", "delta_h_relative_to_the_lowest_isomer_listed_kcal_per_mol": 14.4}